Geometry and vibrations (computed, isolated molecules, Å, at the energy minimum):

C=CCc1cc([SiH3])n[nH]1, C6H10N2Si

Frequencies (harmonic, cm-1): 24, 38, 73, 125, 152, 202, 303, 352, 414, 455, 577, 605, 626, 665, 682, 740, 779, 822, 914, 939, 946, 953, 960, 971, 986, 1024, 1046, 1123, 1134, 1166, 1237, 1290, 1306, 1325, 1393, 1418, 1456, 1469, 1489, 1602, 1692, 2252, 2259, 2265, 3041, 3090, 3143, 3159, 3238, 3257, 3657
Zero-point energy: 388 kJ/mol
Entropy at 298.15 K (vibrations below 60 cm^-1 counted as 60): 415.5 J/(mol K)
Rotational constants (GHz): 5.432, 0.599, 0.557

19
C=CCc1cc([SiH3])n[nH]1 C6H10N2Si
H -2.027 -0.523 -3.895
H 1.661 -0.422 3.569
C -1.423 0.208 -1.367
C 2.081 0.164 1.590
N -0.619 0.641 0.551
C -0.318 -0.656 -1.167
C 1.302 -0.910 0.889
N -1.591 1.002 -0.301
C 2.156 0.284 2.915
H -2.634 1.731 -3.311
H 0.919 -1.619 1.625
C 0.175 -0.349 0.081
Si -2.564 0.341 -2.825
H 1.952 -1.467 0.214
H 0.065 -1.400 -1.844
H -3.923 -0.115 -2.483
H 2.723 1.079 3.377
H 2.585 0.886 0.956
H -0.520 1.127 1.425

CC(=O)C1CCN(O)CC1, C7H13NO2

Frequencies (harmonic, cm-1): 30, 86, 109, 180, 227, 236, 274, 299, 343, 376, 438, 449, 491, 554, 568, 632, 788, 819, 830, 915, 946, 977, 982, 1002, 1029, 1056, 1074, 1136, 1146, 1172, 1190, 1217, 1268, 1291, 1303, 1316, 1334, 1366, 1371, 1380, 1392, 1406, 1416, 1476, 1479, 1487, 1495, 1505, 1522, 1769, 2968, 2972, 3000, 3041, 3045, 3064, 3097, 3103, 3105, 3113, 3116, 3162, 3834
Zero-point energy: 525 kJ/mol
Entropy at 298.15 K (vibrations below 60 cm^-1 counted as 60): 414.3 J/(mol K)
Rotational constants (GHz): 3.195, 0.747, 0.644

23
CC(=O)C1CCN(O)CC1 C7H13NO2
O 0.511 -0.405 2.901
H -1.708 0.018 0.378
H 0.469 -3.078 1.213
N -0.433 1.592 -1.390
C 0.300 -1.041 1.892
O -0.313 2.140 -2.717
H -1.145 -2.608 1.720
H -1.256 -1.513 -0.372
H 1.619 1.126 -1.458
H 1.198 2.697 -0.761
H 1.121 -1.009 -0.055
H 1.869 1.084 1.026
H -0.916 2.887 -2.690
H -1.809 0.210 -2.077
C -0.844 0.207 -1.575
C -0.943 -0.480 -0.222
C 0.877 1.032 0.578
H -0.126 -0.320 -2.219
H 0.101 -2.883 2.949
C 0.400 -0.411 0.515
H 0.207 1.602 1.222
C -0.085 -2.499 1.951
C 0.904 1.651 -0.809

NN(C#C[C@@H]1CC[C@@H]2C[C@@H]2C1)c1cnsc1, C12H15N3S

Frequencies (harmonic, cm-1): 6, 31, 34, 63, 101, 105, 156, 217, 222, 252, 280, 292, 331, 392, 400, 418, 446, 470, 498, 509, 530, 607, 629, 642, 690, 760, 776, 784, 801, 817, 845, 868, 880, 886, 917, 919, 958, 969, 986, 1012, 1034, 1055, 1095, 1099, 1109, 1135, 1137, 1154, 1206, 1224, 1237, 1253, 1267, 1282, 1305, 1322, 1333, 1337, 1363, 1378, 1396, 1400, 1416, 1426, 1427, 1493, 1497, 1499, 1514, 1599, 1690, 2310, 3012, 3026, 3036, 3039, 3069, 3088, 3091, 3133, 3157, 3169, 3209, 3225, 3271, 3460, 3563
Zero-point energy: 670 kJ/mol
Entropy at 298.15 K (vibrations below 60 cm^-1 counted as 60): 518.7 J/(mol K)
Rotational constants (GHz): 1.207, 0.177, 0.161

31
NN(C#C[C@@H]1CC[C@@H]2C[C@@H]2C1)c1cnsc1 C12H15N3S
H 0.449 3.441 1.165
C -1.152 -2.159 -2.970
C 1.697 0.991 0.960
C -1.451 -3.027 -3.987
H 1.509 4.154 2.463
N 0.110 -1.974 -2.396
H 1.621 1.534 0.015
C 0.345 -0.742 -0.165
H -0.769 0.634 3.482
C 0.221 -1.324 -1.217
C -0.701 1.448 2.755
C 0.582 2.206 3.004
C 1.786 1.963 2.125
H 1.203 -3.558 -1.906
H -1.652 0.190 1.291
H 1.950 -2.478 -2.882
N -3.411 -1.691 -3.254
N 1.075 -2.957 -2.714
C -0.780 0.841 1.358
C 1.042 3.271 2.054
H 0.658 -0.638 1.901
S -3.099 -2.852 -4.372
H -0.900 1.614 0.595
H 2.610 0.398 0.906
C 0.494 0.044 1.060
H 2.745 1.998 2.623
H -2.324 -0.679 -1.803
H -0.789 -3.715 -4.482
C -2.306 -1.422 -2.587
H -1.560 2.099 2.929
H 0.797 2.393 4.048

c1ccc(Cc2nc(-c3ccccc3)c[nH]2)cc1, C16H14N2

Frequencies (harmonic, cm-1): 11, 15, 25, 53, 94, 110, 204, 224, 258, 308, 334, 372, 407, 410, 472, 486, 504, 554, 604, 626, 628, 660, 682, 701, 706, 713, 725, 745, 789, 792, 837, 857, 863, 929, 932, 942, 958, 988, 990, 1005, 1008, 1010, 1017, 1019, 1048, 1050, 1096, 1099, 1102, 1122, 1171, 1173, 1191, 1197, 1199, 1230, 1249, 1310, 1322, 1332, 1340, 1357, 1364, 1382, 1469, 1483, 1487, 1495, 1520, 1534, 1579, 1601, 1632, 1633, 1654, 1659, 3047, 3105, 3171, 3173, 3173, 3182, 3188, 3192, 3197, 3204, 3208, 3212, 3278, 3652
Zero-point energy: 686 kJ/mol
Entropy at 298.15 K (vibrations below 60 cm^-1 counted as 60): 504.2 J/(mol K)
Rotational constants (GHz): 1.662, 0.160, 0.155

32
c1ccc(Cc2nc(-c3ccccc3)c[nH]2)cc1 C16H14N2
C 0.319 3.470 1.939
C -2.419 -3.594 -2.646
C 0.409 1.428 0.508
C -1.385 -2.662 -2.663
C 0.584 -1.514 -1.581
C 3.089 3.570 2.033
H -1.245 -2.026 -3.529
C -0.514 -2.545 -1.582
H -1.839 -0.410 -0.749
N -1.006 0.070 -0.459
C 2.457 2.559 1.320
H -1.811 1.702 0.676
H 4.169 3.605 2.067
H 3.029 1.806 0.798
H -3.083 -3.677 -3.495
C -0.701 -3.375 -0.475
H -0.033 -3.288 0.372
C -0.931 1.195 0.326
C 0.953 4.479 2.651
H -0.762 3.440 1.908
H 2.836 5.320 3.255
H -3.392 -5.147 -1.528
H 0.765 -1.169 -2.601
H -1.859 -4.947 0.406
C -1.730 -4.307 -0.455
C 2.342 4.534 2.701
N 1.142 0.458 -0.150
H 0.362 5.223 3.166
C 1.063 2.497 1.265
C -2.593 -4.419 -1.542
C 0.266 -0.336 -0.716
H 1.519 -1.940 -1.219